Conformers of O=C(O)[C@H]1CC(=O)N(c2ccccc2)C1, computed (isolated molecules, atoms numbered as in the SMILES, hydrogens last, ±0.4 kJ/mol):

| conformer | shape | energy above the lowest (kJ/mol) |
| --- | --- | --- |
| 1 | O1-C2-O3-H16 0°; O1-C2-C4-C5 -107°; C6-N8-C9-C10 157° | 0.0 |
| 2 | O1-C2-O3-H16 0°; O1-C2-C4-C5 -6°; C6-N8-C9-C10 157° | 1.1 |
| 3 | O1-C2-O3-H16 0°; O1-C2-C4-C5 -120°; C6-N8-C9-C10 -162° | 2.0 |
| 4 | O1-C2-O3-H16 0°; O1-C2-C4-C5 2°; C6-N8-C9-C10 25° | 2.5 |
| 5 | O1-C2-O3-H16 0°; O1-C2-C4-C5 125°; C6-N8-C9-C10 156° | 4.0 |